Reaction enthalpies from bond strengths, calculated (isolated molecules, 298.15 K, bond dissociation enthalpies in kcal/mol, from a machine-learned potential, ±0.5 kcal/mol)

CCc1cc(-c2ccccc2)[nH]n1 + F → Fc1ccccc1 + CCc1cc[nH]n1: ΔH 16.0 kcal/mol
  broken: C-C in CCc1cc(-c2ccccc2)[nH]n1 125.3, F-H in F 136.3
  formed: C-F in Fc1ccccc1 126.6, C-H in CCc1cc[nH]n1 119.0

CCc1cc(C#N)n[nH]1 + CCl → CCC + N#Cc1cc(Cl)[nH]n1: ΔH 5.7 kcal/mol
  broken: C-C in CCc1cc(C#N)n[nH]1 111.4, C-Cl in CCl 83.6
  formed: C-C in CCC 89.0, C-Cl in N#Cc1cc(Cl)[nH]n1 100.3

CCc1cc(C(=O)OC)[nH]n1 + [H][H] → C + CCc1cc(C(=O)O)[nH]n1: ΔH -22.3 kcal/mol
  broken: C-O in CCc1cc(C(=O)OC)[nH]n1 90.1, H-H in [H][H] 104.1
  formed: C-H in C 104.7, O-H in CCc1cc(C(=O)O)[nH]n1 111.8

CCc1cc(C(C)(C)C)n[nH]1 + [H][H] → CC + CC(C)(C)c1cc[nH]n1: ΔH -6.7 kcal/mol
  broken: C-C in CCc1cc(C(C)(C)C)n[nH]1 109.3, H-H in [H][H] 104.1
  formed: C-H in CC 101.0, C-H in CC(C)(C)c1cc[nH]n1 119.1

CCc1cc(C(F)(F)F)[nH]n1 + N → NCc1cc(C(F)(F)F)[nH]n1 + C: ΔH 6.8 kcal/mol
  broken: C-C in CCc1cc(C(F)(F)F)[nH]n1 80.2, N-H in N 107.2
  formed: C-N in NCc1cc(C(F)(F)F)[nH]n1 75.9, C-H in C 104.7